## Bond lengths and angles, computed (isolated molecules, atoms numbered as in the SMILES, hydrogens last)

### C=COB(O)N1C[C@@](NN)(O[C@@H](O)c2nonc2N)C[C@H]1Br

bond,length (Å)
C1=C2,1.331
C2-O3,1.365
O3-B4,1.378
B4-O5,1.361
B4-N6,1.421
N6-C7,1.462
C7-C8,1.536
C8-N9,1.435
N9-N10,1.422
C8-O11,1.443
O11-C12,1.384
C12-O13,1.412
C12-C14,1.500
C14:N15,1.299
N15:O16,1.360
O16:N17,1.385
N17:C18,1.304
C18-N19,1.372
C8-C20,1.527
C20-C21,1.516
C21-Br22,2.044
C21-N6,1.403
C18:C14,1.428

angle,value (degrees)
C1-C2-O3,124.6
C2-O3-B4,122.6
O3-B4-O5,125.1
O3-B4-N6,116.8
O5-B4-N6,118.2
B4-N6-C7,123.3
B4-N6-C21,124.6
C7-N6-C21,112.0
N6-C7-C8,104.8
C7-C8-N9,110.0
C7-C8-O11,113.6
C7-C8-C20,104.0
N9-C8-O11,112.1
N9-C8-C20,113.4

### C=COB(O)N1C[C@@](NN)(O[C@H](O)c2nonc2N)C[C@@H]1Br

bond,length (Å)
C1=C2,1.327
C2-O3,1.370
O3-B4,1.369
B4-O5,1.362
B4-N6,1.430
N6-C7,1.452
C7-C8,1.532
C8-N9,1.429
N9-N10,1.430
C8-O11,1.450
O11-C12,1.401
C12-O13,1.403
C12-C14,1.493
C14:N15,1.297
N15:O16,1.360
O16:N17,1.385
N17:C18,1.305
C18-N19,1.373
C8-C20,1.542
C20-C21,1.531
C21-Br22,2.009
C21-N6,1.412
C18:C14,1.429

angle,value (degrees)
C1-C2-O3,120.8
C2-O3-B4,121.4
O3-B4-O5,121.1
O3-B4-N6,116.0
O5-B4-N6,122.8
B4-N6-C7,127.6
B4-N6-C21,124.9
C7-N6-C21,107.4
N6-C7-C8,103.2
C7-C8-N9,111.3
C7-C8-O11,111.2
C7-C8-C20,104.3
N9-C8-O11,106.0
N9-C8-C20,111.9

### C=COB(O)N1C[C@@](NN)(O[C@H](O)c2nonc2N)C[C@H]1Br

bond,length (Å)
C1=C2,1.327
C2-O3,1.370
O3-B4,1.367
B4-O5,1.366
B4-N6,1.427
N6-C7,1.450
C7-C8,1.543
C8-N9,1.465
N9-N10,1.424
C8-O11,1.411
O11-C12,1.401
C12-O13,1.407
C12-C14,1.493
C14:N15,1.300
N15:O16,1.358
O16:N17,1.383
N17:C18,1.304
C18-N19,1.374
C8-C20,1.543
C20-C21,1.523
C21-Br22,2.002
C21-N6,1.416
C18:C14,1.429

angle,value (degrees)
C1-C2-O3,120.9
C2-O3-B4,121.8
O3-B4-O5,120.0
O3-B4-N6,116.3
O5-B4-N6,123.7
B4-N6-C7,126.9
B4-N6-C21,123.8
C7-N6-C21,107.8
N6-C7-C8,103.8
C7-C8-N9,108.1
C7-C8-O11,113.8
C7-C8-C20,104.2
N9-C8-O11,108.5
N9-C8-C20,115.1